Deprotonation enthalpies of COC(=O)c1ccncc1O (calculated, isolated molecules, 298.15 K, ±0.5 kcal/mol)

ion formed	atom	deprotonation enthalpy (kcal/mol)
COC(=O)c1ccncc1[O-]	O	342.4